## Isomers, computed (gas phase, 298.15 K)

### C9H8N2O3 (±0.6 kcal/mol)

isomer	ΔH relative to the lowest isomer listed (kcal/mol)
O=C1NC[C@H]1c1ccc([N+](=O)[O-])cc1	69.3
O=C(O)[C@H]1NC(=O)[C@@H]1c1ccncc1	0.0

### C10H6F6O (±0.3 kcal/mol)

isomer	ΔH relative to the lowest isomer listed (kcal/mol)
FC(F)(F)/C=C\c1cccc(OC(F)(F)F)c1	3.7
FC(F)(F)/C=C/c1cccc(OC(F)(F)F)c1	0.0

### C8H7N5O5 (±0.8 kcal/mol)

isomer	ΔH relative to the lowest isomer listed (kcal/mol)
COC(=O)NC(=O)c1nc(OC)c2nonc2n1	8.9
NCc1nnoc1C(=O)OC(=O)Oc1c[nH]cn1	0.0

### C7H17NSi (±0.19 kcal/mol)

isomer	ΔH relative to the lowest isomer listed (kcal/mol)
C[Si](C)(C)C/C=C\CN	0.7
C[Si](C)(C)C/C=C/CN	0.0

### C15H20O2S (±0.3 kcal/mol)

isomer	ΔH relative to the lowest isomer listed (kcal/mol)
C=C[C@H](C[C@@H](C=C)S(C)(=O)=O)c1ccc(C)cc1	0.8
C=C[C@@H](C[C@@H](C=C)S(C)(=O)=O)c1ccc(C)cc1	0.0

### C11H14ClN3 (±0.7 kcal/mol)

isomer	ΔH relative to the lowest isomer listed (kcal/mol)
CN(C)[C@](N)(C#N)Cc1ccc(Cl)cc1	9.3
CCNCc1ccc(C#N)cc1NCCl	0.0

### C16H24N2O3S (±0.3 kcal/mol)

isomer	ΔH relative to the lowest isomer listed (kcal/mol)
C[C@H]1[C@@H](N(C)CCC(=O)c2cccs2)CCC[C@@]1(C)[N+](=O)[O-]	2.0
C[C@H]1[C@H](N(C)CCC(=O)c2cccs2)CCC[C@@]1(C)[N+](=O)[O-]	0.6
C[C@H]1[C@@H](N(C)CCC(=O)c2cccs2)CCC[C@]1(C)[N+](=O)[O-]	0.2
C[C@H]1[C@H](N(C)CCC(=O)c2cccs2)CCC[C@]1(C)[N+](=O)[O-]	0.0

### C7H10N2S (±0.5 kcal/mol)

isomer	ΔH relative to the lowest isomer listed (kcal/mol)
NCc1csc(C2CC2)n1	20.1
C=Cc1csc(N(C)C)n1	18.0
CN(C)c1ccc(S)cn1	8.6
Nc1csc2c1NCCC2	2.8
CC(C)c1cnc(S)nc1	0.0